Relaxed molecules, computed positions (Å). Atoms in the order of the SMILES, hydrogens last

19
C9H8O2
C -1.821 1.598 -1.282
C -1.665 0.540 -0.727
C -1.476 -0.722 -0.020
C -2.366 -0.738 1.231
O -3.521 -1.017 1.300
O -1.622 -0.384 2.308
C -0.274 -0.093 1.912
C -0.076 -0.867 0.607
C 1.044 -0.397 -0.191
C 1.975 0.012 -0.840
C 3.089 0.515 -1.635
H -1.966 2.523 -1.782
H -1.744 -1.558 -0.661
H -0.169 0.979 1.750
H 0.386 -0.417 2.709
H 0.061 -1.921 0.854
H 2.771 1.359 -2.245
H 3.472 -0.260 -2.297
H 3.902 0.846 -0.992

SMILES: C#C[C@@H]1C(=O)OC[C@@H]1C#CC


27
C11H13FO2
O 0.984 0.475 -4.387
C 1.301 -0.466 -3.699
C 0.677 -0.798 -2.375
C -0.453 0.137 -1.971
C -1.703 -0.110 -2.786
F -2.175 -1.400 -2.545
C -0.762 0.013 -0.490
O 0.396 0.424 0.216
C 0.352 0.379 1.577
C -0.740 -0.073 2.312
C -0.671 -0.074 3.705
C 0.465 0.370 4.363
C 1.551 0.823 3.615
C 1.500 0.828 2.233
H 2.107 -1.147 -4.026
H 0.334 -1.837 -2.413
H 1.477 -0.774 -1.629
H -0.145 1.165 -2.170
H -1.501 -0.024 -3.851
H -2.498 0.582 -2.507
H -1.608 0.654 -0.224
H -1.016 -1.019 -0.235
H -1.636 -0.424 1.823
H -1.522 -0.427 4.271
H 0.509 0.368 5.442
H 2.444 1.175 4.114
H 2.331 1.178 1.638

SMILES: O=CC[C@@H](CF)COc1ccccc1


31
C14H15FO
C 0.594 2.882 -2.517
C -0.015 2.227 -1.516
C 0.507 2.306 -0.111
C -1.188 1.409 -1.824
C -1.967 0.699 -0.999
O -1.846 0.681 0.358
C -2.247 -0.558 0.936
C -1.291 -1.661 0.574
C -1.727 -2.781 -0.011
C 0.142 -1.415 0.845
C 0.566 -0.886 2.065
C 1.911 -0.647 2.315
C 2.827 -0.928 1.317
F 4.128 -0.687 1.546
C 2.448 -1.436 0.090
C 1.098 -1.676 -0.139
H 0.225 2.823 -3.532
H 1.471 3.487 -2.337
H 0.774 1.317 0.260
H 1.387 2.945 -0.076
H -0.247 2.702 0.567
H -1.475 1.365 -2.867
H -2.791 0.111 -1.392
H -2.262 -0.378 2.010
H -3.259 -0.817 0.613
H -1.051 -3.590 -0.252
H -2.773 -2.917 -0.246
H -0.157 -0.663 2.838
H 2.250 -0.247 3.258
H 3.193 -1.621 -0.669
H 0.776 -2.044 -1.103

SMILES: C=C(C)/C=C\OCC(=C)c1ccc(F)cc1